Electron affinities of radicals (computed, gas phase, 298.15 K, from a machine-learned potential, ±0.6 kcal/mol):

{"radical": "[CH2]C(=O)OCC(=O)c1ccc(C(F)(F)F)cc1", "anion": "[CH2-]C(=O)OCC(=O)c1ccc(C(F)(F)F)cc1", "electron_affinity_kcal_per_mol": 55.9}
{"radical": "CC(=O)O[CH]C(=O)c1ccc(C(F)(F)F)cc1", "anion": "CC(=O)O[CH-]C(=O)c1ccc(C(F)(F)F)cc1", "electron_affinity_kcal_per_mol": 58.5}
{"radical": "[CH2]S(=O)(=O)C(=O)COC(C)=O", "anion": "[CH2-]S(=O)(=O)C(=O)COC(C)=O", "electron_affinity_kcal_per_mol": 64.9}
{"radical": "CC(=O)O[CH]C(=O)S(C)(=O)=O", "anion": "CC(=O)O[CH-]C(=O)S(C)(=O)=O", "electron_affinity_kcal_per_mol": 69.8}